**Vibrations, calculated (gas phase, harmonic)**

O[C@@H]1CC[C@H]2CCCCC[C@H]2C1, C11H20O:

Harmonic vibrations (cm^-1): 94, 105, 137, 231, 242, 266, 270, 296, 333, 350, 362, 376, 431, 478, 497, 518, 559, 658, 742, 800, 821, 843, 847, 872, 916, 936, 964, 974, 976, 1007, 1036, 1068, 1076, 1082, 1087, 1113, 1117, 1127, 1144, 1188, 1199, 1232, 1241, 1246, 1252, 1282, 1296, 1312, 1322, 1331, 1344, 1351, 1361, 1377, 1378, 1390, 1396, 1400, 1401, 1412, 1414, 1450, 1484, 1487, 1492, 1492, 1495, 1501, 1505, 1510, 2979, 2994, 3009, 3012, 3014, 3015, 3018, 3020, 3023, 3026, 3034, 3058, 3059, 3061, 3063, 3068, 3071, 3073, 3083, 3837
Zero-point energy: 782 kJ/mol
Entropy at 298.15 K (vibrations below 60 cm^-1 counted as 60): 424.7 J/(mol K)
Rotational constants (GHz): 1.826, 0.604, 0.505

O[C@@H]1CC[C@@H]2CCCO[C@@H]2N1, C8H15NO2:

Harmonic vibrations (cm^-1): 62, 140, 163, 224, 292, 326, 346, 360, 376, 392, 477, 485, 508, 551, 640, 660, 732, 794, 850, 871, 878, 926, 938, 953, 1001, 1022, 1057, 1078, 1089, 1098, 1130, 1145, 1170, 1187, 1218, 1222, 1255, 1265, 1293, 1309, 1329, 1344, 1347, 1365, 1379, 1384, 1393, 1407, 1412, 1435, 1448, 1482, 1490, 1494, 1500, 1510, 1512, 2969, 2976, 2994, 3018, 3031, 3045, 3049, 3055, 3072, 3090, 3097, 3109, 3118, 3598, 3802
Zero-point energy: 615 kJ/mol
Entropy at 298.15 K (vibrations below 60 cm^-1 counted as 60): 399.5 J/(mol K)
Rotational constants (GHz): 2.277, 0.813, 0.714

O[C@@H]1CC[C@@H]2CCCO[C@H]2N1, C8H15NO2:

Harmonic vibrations (cm^-1): 105, 120, 202, 236, 276, 310, 345, 360, 400, 417, 444, 486, 521, 547, 582, 727, 769, 851, 865, 873, 888, 904, 928, 963, 1009, 1022, 1047, 1062, 1105, 1125, 1129, 1149, 1159, 1185, 1198, 1225, 1232, 1260, 1274, 1311, 1324, 1340, 1364, 1372, 1381, 1382, 1395, 1396, 1410, 1417, 1452, 1482, 1484, 1492, 1503, 1508, 1513, 2907, 2981, 3015, 3026, 3038, 3039, 3048, 3061, 3074, 3084, 3090, 3112, 3114, 3527, 3838
Zero-point energy: 615 kJ/mol
Entropy at 298.15 K (vibrations below 60 cm^-1 counted as 60): 394.6 J/(mol K)
Rotational constants (GHz): 2.126, 0.846, 0.692

O[C@@H]1CC[C@H]2CCCO[C@@H]2N1, C8H15NO2:

Harmonic vibrations (cm^-1): 99, 133, 209, 246, 260, 338, 346, 366, 390, 402, 438, 472, 526, 561, 566, 651, 813, 852, 867, 879, 903, 932, 938, 994, 1020, 1032, 1057, 1096, 1107, 1127, 1144, 1165, 1179, 1188, 1198, 1230, 1242, 1265, 1295, 1309, 1324, 1344, 1355, 1365, 1378, 1381, 1386, 1406, 1412, 1432, 1441, 1480, 1484, 1487, 1497, 1503, 1510, 2846, 2977, 2981, 3013, 3014, 3034, 3038, 3040, 3074, 3079, 3091, 3103, 3113, 3511, 3802
Zero-point energy: 615 kJ/mol
Entropy at 298.15 K (vibrations below 60 cm^-1 counted as 60): 394.5 J/(mol K)
Rotational constants (GHz): 2.292, 0.777, 0.612

O[C@@H]1CC[C@H]2CCCO[C@H]2N1, C8H15NO2:

Harmonic vibrations (cm^-1): 76, 102, 189, 232, 253, 291, 332, 356, 362, 428, 446, 513, 524, 586, 626, 711, 790, 798, 851, 873, 903, 921, 931, 972, 1005, 1018, 1044, 1083, 1100, 1112, 1119, 1128, 1155, 1202, 1223, 1236, 1242, 1267, 1296, 1307, 1314, 1345, 1358, 1364, 1380, 1390, 1394, 1400, 1412, 1430, 1447, 1486, 1492, 1501, 1505, 1517, 1523, 3006, 3008, 3022, 3026, 3034, 3034, 3037, 3049, 3078, 3081, 3092, 3101, 3102, 3527, 3802
Zero-point energy: 615 kJ/mol
Entropy at 298.15 K (vibrations below 60 cm^-1 counted as 60): 400.4 J/(mol K)
Rotational constants (GHz): 2.309, 0.802, 0.664

O[C@@H]1CC[C@@H]2O[C@@H](Cl)C[C@@H]2N1, C7H12ClNO2:

Harmonic vibrations (cm^-1): 48, 116, 158, 179, 240, 305, 328, 386, 407, 434, 466, 486, 539, 623, 656, 759, 782, 801, 864, 904, 923, 939, 942, 956, 989, 1053, 1086, 1095, 1110, 1136, 1142, 1158, 1188, 1228, 1259, 1280, 1293, 1303, 1320, 1334, 1348, 1349, 1378, 1388, 1398, 1415, 1449, 1481, 1492, 1497, 1508, 2973, 3019, 3044, 3054, 3074, 3087, 3101, 3110, 3145, 3155, 3471, 3817
Zero-point energy: 514 kJ/mol
Entropy at 298.15 K (vibrations below 60 cm^-1 counted as 60): 405.8 J/(mol K)
Rotational constants (GHz): 2.423, 0.552, 0.495